Bond dissociation enthalpy by substituent (computed, gas phase, 298.15 K, from a machine-learned potential, ±0.5 kcal/mol)

{"substituent": "vinyl", "molecule": "C=CCNS(=O)(=O)CS", "product": "C=CCN[S](=O)=O + [CH2]S", "bond_dissociation_enthalpy_kcal_per_mol": 67.4}
{"substituent": "isopropyl", "molecule": "CC(C)CNS(=O)(=O)CS", "product": "CC(C)CN[S](=O)=O + [CH2]S", "bond_dissociation_enthalpy_kcal_per_mol": 67.5}
{"substituent": "carbamoyl", "molecule": "NC(=O)CNS(=O)(=O)CS", "product": "NC(=O)CN[S](=O)=O + [CH2]S", "bond_dissociation_enthalpy_kcal_per_mol": 67.5}
{"substituent": "methoxycarbonyl", "molecule": "COC(=O)CNS(=O)(=O)CS", "product": "COC(=O)CN[S](=O)=O + [CH2]S", "bond_dissociation_enthalpy_kcal_per_mol": 68.2}
{"substituent": "mercapto", "molecule": "O=S(=O)(CS)NCS", "product": "O=[S](=O)NCS + [CH2]S", "bond_dissociation_enthalpy_kcal_per_mol": 68.8}

{"substituent": "H", "molecule": "O=CCO[SiH3]", "product": "O=C[CH]O[SiH3] + [H]", "bond_dissociation_enthalpy_kcal_per_mol": 79.9}
{"substituent": "ethyl", "molecule": "CC[SiH2]OCC=O", "product": "CC[SiH2]O[CH]C=O + [H]", "bond_dissociation_enthalpy_kcal_per_mol": 80.2}
{"substituent": "2-hydroxyethyl", "molecule": "O=CCO[SiH2]CCO", "product": "O=C[CH]O[SiH2]CCO + [H]", "bond_dissociation_enthalpy_kcal_per_mol": 80.2}
{"substituent": "acetamido", "molecule": "CC(=O)N[SiH2]OCC=O", "product": "CC(=O)N[SiH2]O[CH]C=O + [H]", "bond_dissociation_enthalpy_kcal_per_mol": 82.4}
{"substituent": "dihydroxyboryl", "molecule": "O=CCO[SiH2]B(O)O", "product": "O=C[CH]O[SiH2]B(O)O + [H]", "bond_dissociation_enthalpy_kcal_per_mol": 83.4}

{"substituent": "trifluoromethoxy", "molecule": "O=C(COC(F)(F)F)Cc1cccs1", "product": "O=C([CH]c1cccs1)COC(F)(F)F + [H]", "bond_dissociation_enthalpy_kcal_per_mol": 79.4}
{"substituent": "chloro", "molecule": "O=C(CCl)Cc1cccs1", "product": "O=C([CH]c1cccs1)CCl + [H]", "bond_dissociation_enthalpy_kcal_per_mol": 79.7}
{"substituent": "H", "molecule": "CC(=O)Cc1cccs1", "product": "CC(=O)[CH]c1cccs1 + [H]", "bond_dissociation_enthalpy_kcal_per_mol": 79.7}
{"substituent": "4-aminophenyl", "molecule": "Nc1ccc(CC(=O)Cc2cccs2)cc1", "product": "Nc1ccc(CC(=O)[CH]c2cccs2)cc1 + [H]", "bond_dissociation_enthalpy_kcal_per_mol": 80.5}
{"substituent": "carboxy", "molecule": "O=C(O)CC(=O)Cc1cccs1", "product": "O=C(O)CC(=O)[CH]c1cccs1 + [H]", "bond_dissociation_enthalpy_kcal_per_mol": 81.2}